Computed reaction enthalpies from bond strengths (gas phase, 298.15 K, bond dissociation enthalpies in kJ/mol, ±2 kJ/mol)

C#CC1=NNCC1 + C (methane) → CC#CC1=NNCC1 + [H][H] (hydrogen): ΔH 33 kJ/mol
  broken: C-H in C#CC1=NNCC1 521, C-H in C (methane) 438
  formed: C-C in CC#CC1=NNCC1 491, H-H in [H][H] (hydrogen) 435

Cc1cocc1CCO + N (ammonia) → Cc1cocc1N + CCO (ethanol): ΔH 41 kJ/mol
  broken: C-C in Cc1cocc1CCO 466, N-H in N (ammonia) 449
  formed: C-N in Cc1cocc1N 448, C-H in CCO (ethanol) 426